Calculated deprotonation enthalpies of O=[N+]([O-])c1cccc(OP(=O)(O)O)c1 (gas phase, 298.15 K, machine-learned potential, ±2 kJ/mol)

{"ion_formed": "O=[N+]([O-])c1cccc(OP(=O)([O-])O)c1", "atom": "O", "deprotonation_enthalpy_kj_per_mol": 1313}